Calculated geometry (isolated molecules, Å, at the energy minimum)

O=[N+]([O-])[C@]1(OCc2ccc[nH]2)CO[C@H](O)C[C@@H]2O[C@H](Cl)O[C@@H]21, C12H15ClN2O7:

Rotational constants (GHz): 0.451, 0.160, 0.145

37
O=[N+]([O-])[C@]1(OCc2ccc[nH]2)CO[C@H](O)C[C@@H]2O[C@H](Cl)O[C@@H]21 C12H15ClN2O7
O -2.587 1.618 -0.718
N -2.353 0.428 -0.780
O -3.070 -0.422 -1.282
C -1.013 -0.048 -0.164
O -0.025 0.847 -0.504
C 0.341 0.885 -1.896
C 1.359 1.937 -2.083
C 1.250 3.220 -2.564
C 2.540 3.810 -2.504
C 3.395 2.869 -1.984
N 2.671 1.736 -1.737
C -0.753 -1.477 -0.638
O 0.583 -1.792 -0.289
C 0.740 -2.578 0.872
O 0.469 -3.927 0.614
C -0.173 -2.188 2.014
C -0.284 -0.696 2.284
O -1.041 -0.498 3.492
C -2.379 -0.476 3.139
Cl -3.230 -2.011 3.545
O -2.465 -0.277 1.762
C -1.163 0.121 1.342
H 0.732 -0.091 -2.190
H -0.540 1.120 -2.497
H 0.340 3.677 -2.914
H 2.812 4.805 -2.809
H 4.449 2.912 -1.779
H 3.030 0.893 -1.328
H -0.847 -1.541 -1.719
H -1.476 -2.166 -0.210
H 1.790 -2.436 1.133
H 1.087 -4.231 -0.056
H -1.161 -2.609 1.835
H 0.199 -2.661 2.922
H 0.686 -0.231 2.441
H -2.896 0.291 3.706
H -1.015 1.184 1.542

C=C(C)C/N=C/CCl, C6H10ClN:

Rotational constants (GHz): 5.396, 0.557, 0.538

18
C=C(C)C/N=C/CCl C6H10ClN
C -0.626 -1.978 1.477
C -0.959 -1.147 0.489
C -2.295 -0.478 0.397
C 0.017 -0.847 -0.617
N 0.279 0.585 -0.693
C 1.484 0.950 -0.557
C 1.840 2.398 -0.589
Cl 3.085 2.685 -1.840
H -1.323 -2.215 2.269
H 0.350 -2.443 1.516
H -2.793 -0.745 -0.536
H -2.936 -0.764 1.228
H -2.177 0.605 0.394
H 0.936 -1.426 -0.476
H -0.430 -1.135 -1.573
H 2.306 0.242 -0.412
H 2.273 2.719 0.355
H 0.969 2.996 -0.831